**Isomers (calculated, isolated molecules, 298.15 K, ±0.011 eV)**

C14H24O6S

isomer: ΔH relative to the lowest isomer listed (eV)
- CS(=O)(=O)[C@H]1CC[C@H]2[C@@H](CO)COCC[C@H]2C[C@@H]1C(=O)O: 0.000
- CS(=O)(=O)[C@H]1CC[C@H]2[C@H](CO)COCC[C@@H]2C[C@H]1C(=O)O: 0.001
- CS(=O)(=O)[C@H]1CC[C@H]2[C@@H](CCOC[C@H]2CO)C[C@H]1C(=O)O: 0.014
- CS(=O)(=O)[C@H]1CC[C@H]2[C@@H](CO)COCC[C@@H]2C[C@H]1C(=O)O: 0.075

C5H8BFO4

- O=C(/C=C/CF)OCB(O)O: 0.000
- O=C(/C=C\CF)OCB(O)O: 0.071